Computed geometry (gas phase, Å, at the energy minimum):

O=C(Nc1nnon1)[C@@H]1C[C@@H]2CC[C@H]2[C@@H]1[C@H](O)C1CCSCC1, C15H22N4O3S:

Rotational constants (GHz): 0.290, 0.172, 0.117

45
O=C(Nc1nnon1)[C@@H]1C[C@@H]2CC[C@H]2[C@@H]1[C@H](O)C1CCSCC1
H 1.764 1.695 1.775
H -2.198 -4.122 1.588
C -0.828 1.521 -3.737
H -1.708 -1.845 2.400
H -4.082 1.244 -2.059
H -0.358 2.154 -4.488
H 0.307 -2.015 3.786
H -2.579 0.444 -0.275
C 0.405 -1.969 2.703
O 2.810 -1.193 1.377
H -2.223 2.124 -0.665
C -0.637 -1.632 0.600
H 0.453 0.219 3.020
H 0.947 1.338 -2.547
H -1.786 -2.771 -0.998
C -0.845 -2.323 1.924
N 2.518 1.019 1.852
H 1.253 -2.581 2.399
C -1.410 -3.529 1.131
N 3.726 2.339 0.309
O 5.046 2.437 0.007
H -0.621 -4.180 0.757
S -2.541 2.077 -3.622
C -1.816 -2.473 0.047
H -0.697 -0.301 -1.701
H -3.046 -0.052 -2.652
C 2.092 -0.310 1.782
C -0.351 -0.203 1.009
H 0.602 2.647 -0.110
C -0.100 1.622 -2.404
O 0.223 2.039 0.530
H -0.809 0.493 -4.105
H -1.246 0.248 1.444
C 3.675 1.401 1.209
N 5.743 1.493 0.762
H 0.277 -2.048 0.158
C -0.719 0.730 -1.326
H 1.162 0.429 -0.382
C 0.154 0.736 -0.070
N 4.924 0.880 1.484
C 0.653 -0.495 2.222
C -3.050 0.977 -2.285
H -2.786 -2.034 0.281
C -2.174 1.103 -1.046
H -0.122 2.668 -2.086

CN(CC(=O)O)C(=O)CC(N)=O, C6H10N2O4:

Rotational constants (GHz): 1.588, 0.606, 0.583

22
CN(CC(=O)O)C(=O)CC(N)=O
H -0.842 -1.453 1.482
C -1.689 1.140 1.337
H 0.255 -2.675 0.826
O -2.649 0.540 1.780
C 0.854 -0.483 -2.113
N -1.768 2.071 0.356
O 1.312 1.467 0.184
C -0.247 -1.731 0.620
H -2.642 2.152 -0.132
H 1.775 -2.001 -0.939
H 2.492 -0.394 -0.771
C -0.278 0.914 1.867
H -0.923 -1.859 -0.227
C 1.554 -0.938 -0.849
O 1.665 -0.604 -3.177
H -0.928 2.379 -0.104
H 0.091 1.840 2.303
H -0.326 0.147 2.631
O -0.276 -0.082 -2.178
N 0.745 -0.711 0.319
C 0.663 0.584 0.730
H 1.163 -0.303 -3.945

CN(C=O)CCCl, C4H8ClNO:

Rotational constants (GHz): 3.241, 1.429, 1.178

15
CN(C=O)CCCl
Cl -2.573 -0.393 0.184
H 0.913 1.068 1.970
C -1.198 -1.338 -0.462
C 0.096 -0.984 0.240
O 1.207 -0.073 -2.081
C 1.051 0.713 -1.164
C 0.342 1.361 1.089
N 0.503 0.390 0.028
H -1.439 -2.386 -0.313
H -1.128 -1.120 -1.522
H 1.347 1.769 -1.229
H 0.004 -1.153 1.312
H -0.706 1.463 1.363
H 0.872 -1.640 -0.158
H 0.709 2.324 0.743

CC(=O)[C@@H]1C[C@@H]2CCC[C@@H](OC3(B(O)O)CC3)[C@@]21C, C14H23BO4:

Rotational constants (GHz): 0.521, 0.339, 0.286

42
CC(=O)[C@@H]1C[C@@H]2CCC[C@@H](OC3(B(O)O)CC3)[C@@]21C
H 1.966 -2.113 -0.476
H -2.856 -2.610 -1.084
C 1.907 2.964 -0.207
C -0.855 0.927 -3.076
C 0.908 2.042 0.456
H -0.932 2.009 -3.035
H -1.816 2.068 0.112
O -1.597 2.623 0.872
H 1.694 -0.979 -1.796
C 0.945 -0.678 1.602
H 0.189 0.621 -3.086
H 2.417 2.724 1.943
H -1.597 -1.721 2.016
H 2.001 -0.668 1.335
O -2.347 0.947 -1.222
H -1.322 0.564 -3.994
B -0.286 2.760 1.178
C -1.251 -1.122 -1.594
C 0.530 -2.086 2.076
H 1.071 -2.634 -1.902
H -2.737 -1.203 -0.009
C -1.562 0.312 -1.904
H 1.750 4.028 -0.121
H -0.724 4.096 2.497
H 2.965 1.353 0.855
H -0.874 0.075 0.760
C -0.930 -2.450 0.096
C 1.245 -1.794 -1.229
H -1.049 -1.668 -2.517
H -1.174 -3.421 2.017
O 0.054 3.637 2.172
O 0.677 0.879 -0.316
H -0.649 -3.431 -0.293
H 0.614 -2.153 3.160
C -2.172 -1.894 -0.634
H 0.820 0.045 2.409
H 1.219 -2.828 1.665
C -0.060 -1.358 -0.594
H 2.279 2.615 -1.159
C -0.883 -2.448 1.620
C 2.306 2.192 1.010
C 0.118 -0.219 0.397

CC(=O)[C@@H]1C[C@@H]2CCC[C@@H](OC3(B(O)O)CC3)[C@]21C, C14H23BO4:

Rotational constants (GHz): 0.506, 0.321, 0.233

42
CC(=O)[C@@H]1C[C@@H]2CCC[C@@H](OC3(B(O)O)CC3)[C@]21C
H 1.046 1.987 3.002
H -1.031 -2.044 1.311
C 1.733 1.341 0.371
C -1.002 0.647 -2.589
C -2.007 -1.499 -1.313
B -0.260 -1.328 3.013
C -0.210 0.198 2.661
C 0.926 -1.277 -1.542
H -1.888 0.468 -0.599
H 0.681 -2.183 -0.988
O 0.131 -1.677 4.278
H 1.639 2.585 -2.606
H -3.397 -2.779 -2.309
H 1.172 -0.707 0.878
H 1.976 0.913 -3.019
O -0.395 0.553 1.308
H -0.717 -0.001 -3.416
H -1.423 1.958 3.154
H 1.181 2.271 0.523
H -2.186 -2.015 -3.364
C -2.842 -1.868 -2.505
H 0.006 -2.617 4.424
H 0.665 -1.440 -2.589
O -0.679 -2.303 2.175
C 0.601 1.150 3.516
O -1.876 -2.259 -0.370
H 2.446 1.265 1.191
C -1.333 -0.160 -1.299
C 0.697 0.191 0.469
H -0.183 1.976 -1.164
C 0.176 -0.093 -0.935
H -3.517 -1.051 -2.759
H 3.191 2.272 -0.896
C 1.609 1.564 -2.225
H -1.736 1.372 -2.935
C 0.212 1.177 -1.797
H -1.347 0.720 4.503
H 2.004 -1.138 -1.490
C 2.510 1.424 -0.960
H 1.176 0.723 4.323
H 3.143 0.542 -1.056
C -0.892 1.142 3.621